Proton affinities (computed, gas phase, 298.15 K, from a machine-learned potential, ±0.6 kcal/mol)

CSc1ccc2ccc(CN)cc2n1:

| ion formed | atom | proton affinity (kcal/mol) |
| --- | --- | --- |
| CSc1ccc2ccc(CN)cc2[nH+]1 | N | 232.4 |
| CSc1ccc2ccc(C[NH3+])cc2n1 | N | 221.6 |
| C[SH+]c1ccc2ccc(CN)cc2n1 | S | 202.6 |

CSc1ccc2ccc(CN)nc2c1:

| ion formed | atom | proton affinity (kcal/mol) |
| --- | --- | --- |
| CSc1ccc2ccc(CN)[nH+]c2c1 | N | 239.8 |
| CSc1ccc2ccc(C[NH3+])nc2c1 | N | 231.0 |
| C[SH+]c1ccc2ccc(CN)nc2c1 | S | 202.5 |

CSc1ccc2ccc(CO)cc2n1:

| ion formed | atom | proton affinity (kcal/mol) |
| --- | --- | --- |
| CSc1ccc2ccc(CO)cc2[nH+]1 | N | 231.3 |
| C[SH+]c1ccc2ccc(CO)cc2n1 | S | 201.0 |
| CSc1ccc2ccc(C[OH2+])cc2n1 | O | 192.6 |